## Bond strengths, calculated (gas phase, 298.15 K, ±2 kJ/mol)

### COC(C)Br

bond: radicals formed; bond dissociation enthalpy (kJ/mol)
- C-O: methyl radical, [CH3] + CC([O])Br; 358.2
- C-O: methoxy radical, C[O] + C[CH]Br; 372.5
- C-C: CO[CH]Br + methyl radical, [CH3]; 377.5
- C-Br: C[CH]OC + bromine atom, [Br]; 295.0
- C-H: [CH2]OC(C)Br + hydrogen atom, [H]; 411.6
- C-H: CO[C](C)Br + hydrogen atom, [H]; 401.5
- C-H: [CH2]C(Br)OC + hydrogen atom, [H]; 419.2

### O=[N+]([O-])c1ccc(CC(O)O)cc1

- C-C: O=[N+]([O-])c1cc[c]cc1 + [CH2]C(O)O; 442.1
- C-C: [CH2]c1ccc([N+](=O)[O-])cc1 + O[CH]O; 331.6
- C-O: O=[N+]([O-])c1ccc(C[CH]O)cc1 + hydroxyl radical, [OH]; 420.4
- C-H: O=[N+]([O-])c1[c]cc(CC(O)O)cc1 + hydrogen atom, [H]; 482.9
- C-H: O=[N+]([O-])c1c[c]c(CC(O)O)cc1 + hydrogen atom, [H]; 474.5
- C-H: O=[N+]([O-])c1ccc([CH]C(O)O)cc1 + hydrogen atom, [H]; 376.6
- C-H: O=[N+]([O-])c1ccc(C[C](O)O)cc1 + hydrogen atom, [H]; 406.8
- O-H: [O]C(O)Cc1ccc([N+](=O)[O-])cc1 + hydrogen atom, [H]; 446.9
- C-N: O=[N+][O-] + OC(O)Cc1cc[c]cc1; 308.8